# Calculated tautomeric equilibria (isolated molecules, 298.15 K, machine-learned potential, ±0.014 eV)

tautomer A: tautomer B, ΔH (A to B) (eV), ΔG (A to B) (eV), B at equilibrium (%)
O=NCCB(O)O: ON=CCB(O)O, -0.779, -0.750, >99